Computed forces (±0.009 eV/Å), one bond to hydrogen stretched or pressed. Atoms in the order of the SMILES, hydrogens last

molecule           bond    relaxed length (Å)  length (Å)  force on H, away from its neighbour (eV/Å)  energy above the relaxed shape (eV)
C=C/C=C/CC(C)(C)C  C5–H16  1.094               1.312       -3.808                                      0.511